## Vibrations of O=Cc1ccc2cccc(O)c2c1, C11H8O2, calculated (gas phase, harmonic)

Harmonic vibrations (cm^-1): 75, 129, 162, 185, 232, 286, 311, 360, 374, 428, 476, 500, 527, 538, 578, 630, 662, 730, 753, 775, 801, 845, 876, 884, 918, 928, 980, 999, 1021, 1059, 1094, 1157, 1179, 1188, 1231, 1258, 1286, 1310, 1378, 1410, 1419, 1429, 1482, 1516, 1558, 1633, 1647, 1683, 1750, 2934, 3172, 3183, 3189, 3193, 3206, 3210, 3841
Zero-point energy: 422 kJ/mol
Entropy at 298.15 K (vibrations below 60 cm^-1 counted as 60): 411.0 J/(mol K)
Rotational constants (GHz): 1.730, 0.558, 0.422